Conformers (calculated, isolated molecules, atoms numbered as in the SMILES, hydrogens last, machine-learned potential, ±0.4 kJ/mol)

CC(C)[C@@H]1CSC[C@H](C=O)CC[C@@H]1OC(F)(F)F

| conformer | shape | energy above the lowest (kJ/mol) |
| --- | --- | --- |
| 1 | C1-C2-C4-C5 -83°; C7-C8-C9-O10 1°; C12-C13-O14-C15 115°; C13-O14-C15-F16 -179° | 0.00 |
| 2 | C1-C2-C4-C5 -180°; C7-C8-C9-O10 2°; C12-C13-O14-C15 127°; C13-O14-C15-F16 179° | 4.05 |
| 3 | C1-C2-C4-C5 -81°; C7-C8-C9-O10 -2°; C12-C13-O14-C15 90°; C13-O14-C15-F16 -179° | 6.77 |
| 4 | C1-C2-C4-C5 170°; C7-C8-C9-O10 104°; C12-C13-O14-C15 75°; C13-O14-C15-F16 -67° | 9.64 |
| 5 | C1-C2-C4-C5 -59°; C7-C8-C9-O10 -143°; C12-C13-O14-C15 164°; C13-O14-C15-F16 85° | 9.64 |

CC(C)[C@@H]1CSC[C@H](C=O)CC[C@H]1OC(F)(F)F

| conformer | shape | energy above the lowest (kJ/mol) |
| --- | --- | --- |
| 1 | C1-C2-C4-C5 -71°; C7-C8-C9-O10 -9°; C12-C13-O14-C15 -99°; C13-O14-C15-F16 -62° | 0.00 |
| 2 | C1-C2-C4-C5 54°; C7-C8-C9-O10 -2°; C12-C13-O14-C15 -100°; C13-O14-C15-F16 176° | 7.16 |
| 3 | C1-C2-C4-C5 -60°; C7-C8-C9-O10 -4°; C12-C13-O14-C15 -113°; C13-O14-C15-F16 59° | 10.33 |
| 4 | C1-C2-C4-C5 -70°; C7-C8-C9-O10 -137°; C12-C13-O14-C15 -101°; C13-O14-C15-F16 -63° | 10.74 |
| 5 | C1-C2-C4-C5 -72°; C7-C8-C9-O10 106°; C12-C13-O14-C15 -100°; C13-O14-C15-F16 -64° | 12.88 |

CC(C)[C@@H]1CSC[C@@H]1F

| conformer | shape | energy above the lowest (kJ/mol) |
| --- | --- | --- |
| 1 | C1-C2-C4-C5 -59° | 0.00 |
| 2 | C1-C2-C4-C5 -76° | 8.57 |
| 3 | C1-C2-C4-C5 -172° | 8.91 |
| 4 | C1-C2-C4-C5 171° | 16.95 |
| 5 | C1-C2-C4-C5 68° | 22.08 |